Electron affinities of radicals (calculated, gas phase, 298.15 K, ±0.02 eV)

radical,anion,electron affinity (eV)
C=CC1C[N]CC1Br,C=CC1C[N-]CC1Br,1.345
C=C(C[O])n1ccnc1,C=C(C[O-])n1ccnc1,2.654
C[N]C(=O)CS(C)(=O)=O,C[N-]C(=O)CS(C)(=O)=O,3.294
CNC(=O)[CH]S(C)(=O)=O,CNC(=O)[CH-]S(C)(=O)=O,3.003
[CH2]S(=O)(=O)CC(=O)NC,[CH2-]S(=O)(=O)CC(=O)NC,2.655
CC(C)COC(=O)[C](O)S,CC(C)COC(=O)[C-](O)S,1.528
CC(C)COC(=O)C(O)[S],CC(C)COC(=O)C(O)[S-],2.795
CSCN=CC[NH],CSCN=CC[NH-],1.237